**Computed interaction energies (gas phase, molecules kept rigid in the shapes that they have in contact, zero with the same shapes far apart, from a machine-learned potential, ±0.1 kcal/mol)**

ethylene (C=C) and dimethyl sulfone (CS(C)(=O)=O), C···S:

| distance (Å) | interaction energy (kcal/mol) |
| --- | --- |
| 3.49 | -1.5 |
| 3.69 | -3.0 |
| 3.89 | -3.4 |
| 4.09 | -3.2 |
| 4.29 | -2.8 |
| 4.59 | -2.1 |
| 4.89 | -1.6 |
| 5.39 | -0.9 |
| 5.89 | -0.6 |
| 6.89 | -0.2 |
| 7.89 | -0.1 |
| 9.89 | 0.0 |

C#CCSCCl and acetic acid (CC(=O)O), Cl···H:

| distance (Å) | interaction energy (kcal/mol) |
| --- | --- |
| 1.93 | -2.4 |
| 2.13 | -5.7 |
| 2.33 | -6.4 |
| 2.53 | -6.1 |
| 2.73 | -5.3 |
| 3.03 | -4.2 |
| 3.33 | -3.2 |
| 3.83 | -2.2 |
| 4.33 | -1.5 |
| 5.33 | -0.8 |
| 6.33 | -0.4 |
| 8.33 | -0.2 |